Calculated positions (Å), relaxed molecules. Atoms in the order of the SMILES, hydrogens last

atom x y z
F1 -0.295 -2.266 3.839
C2 -0.110 -2.705 2.586
F3 -1.084 -3.592 2.344
F4 1.047 -3.369 2.567
C5 -0.139 -1.575 1.600
C6 0.974 -1.275 0.826
C7 0.921 -0.215 -0.071
C8 -0.241 0.539 -0.187
C9 -0.331 1.658 -1.178
O10 0.916 2.269 -1.440
C11 0.975 2.397 -2.847
O12 -0.344 2.210 -3.297
O13 -0.731 1.112 -2.424
C14 -1.352 0.236 0.595
C15 -1.305 -0.825 1.487
H16 1.875 -1.861 0.924
H17 1.782 0.039 -0.672
H18 -1.051 2.421 -0.869
H19 1.272 3.403 -3.132
H20 1.639 1.634 -3.257
H21 -2.251 0.829 0.505
H22 -2.164 -1.065 2.098

Bonds of each atom but hydrogen, with their lengths:
F1: C2 1.341
C2: F1 1.341, F3 1.339, F4 1.334, C5 1.500
F3: C2 1.339
F4: C2 1.334
C5: C2 1.500, C6 1.388, C15 1.391
C6: C5 1.388, C7 1.390, H16 1.079
C7: C6 1.390, C8 1.390, H17 1.080
C8: C7 1.390, C9 1.497, C14 1.392
C9: C8 1.497, O10 1.413, O13 1.418, H18 1.094
O10: C9 1.413, C11 1.414
C11: O10 1.414, O12 1.406, H19 1.087, H20 1.091
O12: C11 1.406, O13 1.455
O13: C9 1.418, O12 1.455
C14: C8 1.392, C15 1.387, H21 1.081
C15: C5 1.391, C14 1.387, H22 1.081

Aromatic bonds: C5:C6, C5:C15, C6:C7, C7:C8, C8:C14, C14:C15

SMILES: FC(F)(F)c1ccc([C@H]2OCOO2)cc1

---

atom x y z
C1 0.228 -1.005 -2.548
S2 -0.436 0.445 -1.725
O3 0.393 1.600 -2.129
C4 0.165 -0.047 -0.099
O5 -0.545 -1.098 0.515
C6 -0.687 0.211 1.065
C7 -0.004 0.414 2.382
O8 0.971 -0.182 2.744
O9 -0.618 1.374 3.090
H10 -0.232 -1.894 -2.119
H11 1.308 -1.012 -2.417
H12 -0.024 -0.917 -3.602
H13 1.246 -0.050 0.005
H14 -1.654 0.675 0.932
H15 -0.113 1.486 3.906

Bonds of each atom but hydrogen, with their lengths:
C1: S2 1.795, H10 1.089, H11 1.088, H12 1.087
S2: C1 1.795, O3 1.478, C4 1.802
O3: S2 1.478
C4: S2 1.802, O5 1.409, C6 1.465, H13 1.086
O5: C4 1.409, C6 1.427
C6: C4 1.465, O5 1.427, C7 1.497, H14 1.081
C7: C6 1.497, O8 1.199, O9 1.342
O8: C7 1.199
O9: C7 1.342, H15 0.966

Double bonds: S2=O3, C7=O8

SMILES: C[S@](=O)[C@@H]1O[C@H]1C(=O)O

---

atom x y z
C1 1.173 1.016 1.725
S2 -0.201 2.122 1.386
O3 -0.426 2.888 2.647
C4 -1.580 0.851 1.384
N5 -2.744 1.437 1.980
C6 -1.873 0.365 -0.028
C7 -0.699 -0.304 -0.686
C8 0.100 0.366 -1.609
C9 1.233 -0.228 -2.150
C10 1.598 -1.523 -1.781
N11 2.769 -2.104 -2.271
C12 0.795 -2.207 -0.864
C13 -0.334 -1.603 -0.332
H14 0.959 0.487 2.653
H15 1.313 0.325 0.897
H16 2.052 1.645 1.850
H17 -1.222 0.035 2.016
H18 -3.160 2.114 1.351
H19 -2.470 1.945 2.815
H20 -2.196 1.220 -0.629
H21 -2.719 -0.322 0.038
H22 -0.159 1.376 -1.905
H23 1.841 0.316 -2.862
H24 3.075 -1.737 -3.157
H25 2.765 -3.110 -2.273
H26 1.058 -3.217 -0.572
H27 -0.943 -2.153 0.376

Bonds of each atom but hydrogen, with their lengths:
C1: S2 1.796, H14 1.089, H15 1.088, H16 1.088
S2: C1 1.796, O3 1.492, C4 1.875
O3: S2 1.492
C4: S2 1.875, N5 1.433, C6 1.522, H17 1.092
N5: C4 1.433, H18 1.013, H19 1.015
C6: C4 1.522, C7 1.503, H20 1.094, H21 1.092
C7: C6 1.503, C8 1.393, C13 1.395
C8: C7 1.393, C9 1.389, H22 1.084
C9: C8 1.389, C10 1.395, H23 1.083
C10: C9 1.395, N11 1.396, C12 1.398
N11: C10 1.396, H24 1.007, H25 1.006
C12: C10 1.398, C13 1.387, H26 1.084
C13: C7 1.395, C12 1.387, H27 1.084

Double bond: S2=O3
Aromatic bonds: C7:C8, C7:C13, C8:C9, C9:C10, C10:C12, C12:C13

SMILES: C[S@](=O)[C@@H](N)Cc1ccc(N)cc1

---

atom x y z
C1 -1.795 3.248 -0.172
C2 -1.269 1.846 -0.054
C3 -0.458 1.476 1.019
C4 0.051 0.188 1.121
C5 -0.243 -0.769 0.152
C6 0.324 -2.163 0.268
C7 1.720 -2.238 -0.242
F8 1.857 -2.004 -1.546
N9 2.708 -2.493 0.509
O10 3.912 -2.494 -0.200
C11 -1.049 -0.406 -0.922
C12 -1.556 0.886 -1.022
H13 -1.987 3.675 0.811
H14 -2.720 3.276 -0.744
H15 -1.073 3.891 -0.675
H16 -0.228 2.204 1.787
H17 0.678 -0.078 1.962
H18 -0.287 -2.864 -0.302
H19 0.342 -2.490 1.305
H20 4.546 -2.699 0.490
H21 -1.286 -1.137 -1.684
H22 -2.186 1.147 -1.862

Bonds of each atom but hydrogen, with their lengths:
C1: C2 1.502, H13 1.089, H14 1.088, H15 1.090
C2: C1 1.502, C3 1.395, C12 1.393
C3: C2 1.395, C4 1.389, H16 1.083
C4: C3 1.389, C5 1.393, H17 1.082
C5: C4 1.393, C6 1.509, C11 1.391
C6: C5 1.509, C7 1.488, H18 1.091, H19 1.087
C7: C6 1.488, F8 1.332, N9 1.267
F8: C7 1.332
N9: C7 1.267, O10 1.397
O10: N9 1.397, H20 0.959
C11: C5 1.391, C12 1.392, H21 1.082
C12: C2 1.393, C11 1.392, H22 1.082

Double bond: C7=N9
Aromatic bonds: C2:C3, C2:C12, C3:C4, C4:C5, C5:C11, C11:C12

SMILES: Cc1ccc(C/C(F)=N/O)cc1